Calculated conformers of C1CC[C@H]2C[C@H]3NCCC[C@@H]3[C@H]2SC1 (gas phase, atoms numbered as in the SMILES, hydrogens last, ±0.1 kcal/mol):

conformer: shape | relative energy (kcal/mol)
- 1: C5 on C6 equatorial; C12 on C11 equatorial | 0.00
- 2: C5 on C6 equatorial; C12 on C11 equatorial | 1.72
- 3: differs in other angles | 6.06
- 4: differs in other angles | 7.96